## Calculated conformers (isolated molecules, atoms numbered as in the SMILES, hydrogens last, from a machine-learned potential, ±0.4 kJ/mol)

### C[C@H]1Cc2cnnnc2S[C@@H]1[C@@H](Cl)CCl

conformer: shape, relative energy (kJ/mol)
1: S10-C11-C12-Cl13 -68°; C11-C12-C14-Cl15 62°, 0.00
2: S10-C11-C12-Cl13 -70°; C11-C12-C14-Cl15 166°, 7.18
3: S10-C11-C12-Cl13 152°; C11-C12-C14-Cl15 167°, 14.10
4: S10-C11-C12-Cl13 142°; C11-C12-C14-Cl15 63°, 19.79
5: S10-C11-C12-Cl13 -68°; C11-C12-C14-Cl15 -76°, 21.07

### C[C@H]1Cc2cnoc2[C@H](S(C)(=O)=O)C1

1: C8-C9-S10-C11 65°, 0.00
2: C8-C9-S10-C11 66°, 6.46
3: C8-C9-S10-C11 -21°, 11.06
4: C8-C9-S10-C11 -44°, 14.67
5: C8-C9-S10-C11 167°, 16.53

### C[C@H]1Cc2cscc2CC[C@]1(Br)C(=O)O

1: C10-C11-C13-O14 -97°; C11-C13-O15-H28 -175°, 0.00
2: C10-C11-C13-O14 108°; C11-C13-O15-H28 178°, 0.42
3: C10-C11-C13-O14 -68°; C11-C13-O15-H28 2°, 0.87
4: C10-C11-C13-O14 -120°; C11-C13-O15-H28 -179°, 4.69
5: C10-C11-C13-O14 21°; C11-C13-O15-H28 -179°, 10.11

### C[C@H]1Cc2cscc2CC[C@@]1(Br)C(=O)O

1: C10-C11-C13-O14 -4°; C11-C13-O15-H28 179°, 0.00
2: C10-C11-C13-O14 155°; C11-C13-O15-H28 -177°, 3.23
3: C10-C11-C13-O14 137°; C11-C13-O15-H28 -179°, 11.23
4: C10-C11-C13-O14 -12°; C11-C13-O15-H28 177°, 14.61
5: C10-C11-C13-O14 43°; C11-C13-O15-H28 -177°, 16.76

### C[C@H]1Cc2nc(C#C[Si](C)(C)CC(C)(C)S)cnc21

1: C8-Si9-C12-C13 39°; Si9-C12-C13-C14 166°; C12-C13-S16-H40 70°, 0.00
2: C8-Si9-C12-C13 72°; Si9-C12-C13-C14 -172°; C12-C13-S16-H40 175°, 1.49
3: C8-Si9-C12-C13 -71°; Si9-C12-C13-C14 51°; C12-C13-S16-H40 -173°, 1.90
4: C8-Si9-C12-C13 73°; Si9-C12-C13-C14 -49°; C12-C13-S16-H40 64°, 2.36
5: C8-Si9-C12-C13 -73°; Si9-C12-C13-C14 170°; C12-C13-S16-H40 -64°, 2.57

### C[C@H]1Cc2nc(NCC[C@@H](NO)[C@H]3OCCS3)ncc2N1

1: N5-C6-N7-C8 -38°; C6-N7-C8-C9 -71°; N7-C8-C9-C10 -68°; C8-C9-C10-N11 58°; C9-C10-N11-O12 65°; hydrogen bond O12-H···N18 2.06 Å, 0.00
2: N5-C6-N7-C8 -22°; C6-N7-C8-C9 -72°; N7-C8-C9-C10 -79°; C8-C9-C10-N11 59°; C9-C10-N11-O12 -180°, 2.21
3: N5-C6-N7-C8 -18°; C6-N7-C8-C9 -68°; N7-C8-C9-C10 173°; C8-C9-C10-N11 70°; C9-C10-N11-O12 -177°, 3.02
4: N5-C6-N7-C8 -15°; C6-N7-C8-C9 -69°; N7-C8-C9-C10 -56°; C8-C9-C10-N11 171°; C9-C10-N11-O12 52°, 11.91
5: N5-C6-N7-C8 166°; C6-N7-C8-C9 -70°; N7-C8-C9-C10 163°; C8-C9-C10-N11 80°; C9-C10-N11-O12 -72°, 13.28